Heats of reaction, calculated (gas phase, 298.15 K, from a machine-learned potential, ±3 kJ/mol):

reaction: type | heat of reaction (kJ/mol)
C=CCCC(=O)OC(C)C + water, O → CC(C)OC(=O)CCCCO: addition of water to the C=C bond | -36.0
C=CCCC(=O)OC(C)C + water, O → C=CCCC(=O)O + 2-propanol, CC(C)O: hydrolysis of the C(=O)-O bond | 18.9
OCc1ncccc1O + chlorine, ClCl → OCc1ncc(Cl)cc1O + hydrogen chloride, Cl: chlorination of the aromatic ring | -119.6
OCc1ncccc1O + chlorine, ClCl → OCc1nc(Cl)ccc1O + hydrogen chloride, Cl: chlorination of the aromatic ring | -129.9
CC(=O)c1ccc2ccc(C(N)=O)cc2n1 + water, O → CC(O)(O)c1ccc2ccc(C(N)=O)cc2n1: hydration of the carbonyl group | -19.1
CC(=O)c1ccc2ccc(C(N)=O)cc2n1 + methylamine, CN → CN=C(C)c1ccc2ccc(C(N)=O)cc2n1 + water, O: imine formation with methylamine | -8.0
O=Cc1nc2cc(NS(=O)(=O)C3CCSC3NO)ccc2[nH]1 + chlorine, ClCl → O=Cc1nc2cc(NS(=O)(=O)C3CCSC3NO)c(Cl)cc2[nH]1 + hydrogen chloride, Cl: chlorination of the aromatic ring | -113.5
O=Cc1nc2cc(NS(=O)(=O)C3CCSC3NO)ccc2[nH]1 + chlorine, ClCl → O=Cc1nc2cc(NS(=O)(=O)C3CCSC3NO)cc(Cl)c2[nH]1 + hydrogen chloride, Cl: chlorination of the aromatic ring | -115.7